Computed conformers (isolated molecules, atoms numbered as in the SMILES, hydrogens last, ±0.4 kJ/mol)

C[S@@](=O)/C=C/C=C\O:

| conformer | shape | ΔE (kJ/mol) |
| --- | --- | --- |
| 1 | C1-S2-C4-C5 -117°; C4-C5-C6-C7 -179°; C6-C7-O8-H16 0° | 0.0 |
| 2 | C1-S2-C4-C5 -118°; C4-C5-C6-C7 -180°; C6-C7-O8-H16 -179° | 5.5 |
| 3 | C1-S2-C4-C5 120°; C4-C5-C6-C7 179°; C6-C7-O8-H16 180° | 9.1 |
| 4 | C1-S2-C4-C5 -117°; C4-C5-C6-C7 36°; C6-C7-O8-H16 8° | 9.1 |
| 5 | C1-S2-C4-C5 123°; C4-C5-C6-C7 180°; C6-C7-O8-H16 1° | 9.8 |

16
C[S@@](=O)/C=C/C=C\O conformer 1, 0.0 kJ/mol
C 0.486 2.688 1.264
S -0.949 1.979 0.443
O -0.742 2.167 -1.012
C -0.565 0.288 0.804
C -0.330 -0.548 -0.214
C -0.051 -1.958 -0.077
C 0.199 -2.785 -1.106
O 0.229 -2.468 -2.418
H 0.423 3.766 1.139
H 0.462 2.430 2.321
H 1.379 2.294 0.783
H -0.604 -0.011 1.844
H -0.352 -0.087 -1.199
H -0.032 -2.390 0.914
H 0.411 -3.832 -0.952
H 0.035 -1.534 -2.534

16
C[S@@](=O)/C=C/C=C\O conformer 2, 5.5 kJ/mol
C 1.940 -0.102 2.426
S 0.765 1.148 1.882
O 1.464 1.981 0.879
C -0.305 0.042 1.007
C -0.481 0.197 -0.311
C -1.387 -0.608 -1.100
C -1.552 -0.452 -2.420
O -0.862 0.486 -3.121
H 2.702 0.413 3.004
H 1.427 -0.834 3.048
H 2.373 -0.568 1.543
H -0.842 -0.681 1.610
H 0.092 0.972 -0.808
H -1.970 -1.378 -0.616
H -2.241 -1.067 -2.983
H -1.124 0.452 -4.041

16
C[S@@](=O)/C=C/C=C\O conformer 3, 9.1 kJ/mol
C -1.265 2.790 -0.040
S -0.936 1.621 1.287
O -2.197 1.521 2.059
C -0.824 0.193 0.256
C 0.303 -0.532 0.223
C 0.467 -1.730 -0.571
C 1.601 -2.441 -0.605
O 2.695 -2.074 0.114
H -2.166 2.473 -0.562
H -0.410 2.825 -0.712
H -1.426 3.759 0.426
H -1.727 -0.075 -0.283
H 1.149 -0.210 0.819
H -0.361 -2.082 -1.169
H 1.695 -3.335 -1.206
H 3.401 -2.702 -0.036

16
C[S@@](=O)/C=C/C=C\O conformer 4, 9.1 kJ/mol
C -1.855 -2.166 0.319
S -0.180 -2.084 -0.334
O -0.292 -2.094 -1.809
C 0.124 -0.405 0.160
C 0.351 0.517 -0.785
C 0.670 1.923 -0.565
C 1.417 2.404 0.440
O 2.012 1.683 1.418
H -1.830 -2.002 1.395
H -2.453 -1.408 -0.183
H -2.231 -3.162 0.100
H 0.102 -0.217 1.227
H 0.271 0.173 -1.812
H 0.339 2.633 -1.307
H 1.636 3.457 0.531
H 1.920 0.748 1.206

C[S@@](=O)/C=C\C=C\O:

| conformer | shape | ΔE (kJ/mol) |
| --- | --- | --- |
| 1 | C1-S2-C4-C5 -120°; C4-C5-C6-C7 179°; C6-C7-O8-H16 0° | 0.0 |
| 2 | C1-S2-C4-C5 121°; C4-C5-C6-C7 -178°; C6-C7-O8-H16 1° | 2.9 |
| 3 | C1-S2-C4-C5 117°; C4-C5-C6-C7 -179°; C6-C7-O8-H16 179° | 7.8 |
| 4 | C1-S2-C4-C5 163°; C4-C5-C6-C7 35°; C6-C7-O8-H16 -177° | 13.6 |

16
C[S@@](=O)/C=C\C=C\O conformer 1, 0.0 kJ/mol
C -0.120 2.353 -1.752
S -0.986 0.783 -1.589
O -0.045 -0.262 -2.058
C -1.058 0.801 0.179
C -0.541 -0.109 1.021
C 0.263 -1.270 0.708
C 0.704 -2.063 1.695
O 1.459 -3.174 1.537
H 0.005 2.531 -2.817
H 0.845 2.262 -1.260
H -0.718 3.146 -1.305
H -1.671 1.612 0.554
H -0.754 0.045 2.075
H 0.501 -1.476 -0.326
H 0.489 -1.875 2.738
H 1.626 -3.304 0.599

16
C[S@@](=O)/C=C\C=C\O conformer 2, 2.9 kJ/mol
C -1.185 1.513 -2.069
S -0.335 1.735 -0.501
O -0.875 2.984 0.088
C -1.125 0.386 0.326
C -0.450 -0.649 0.851
C 0.979 -0.866 0.797
C 1.526 -1.963 1.339
O 2.841 -2.268 1.367
H -0.869 2.328 -2.716
H -2.257 1.568 -1.892
H -0.905 0.553 -2.498
H -2.197 0.496 0.443
H -1.026 -1.406 1.375
H 1.607 -0.122 0.321
H 0.931 -2.728 1.818
H 3.340 -1.560 0.949

16
C[S@@](=O)/C=C\C=C\O conformer 3, 7.8 kJ/mol
C -2.446 -0.648 1.319
S -1.669 -0.982 -0.268
O -2.775 -1.106 -1.247
C -0.984 0.636 -0.476
C 0.335 0.882 -0.531
C 1.399 -0.086 -0.381
C 2.680 0.298 -0.434
O 3.693 -0.594 -0.301
H -1.677 -0.440 2.061
H -3.120 0.198 1.202
H -3.007 -1.540 1.589
H -1.725 1.411 -0.630
H 0.642 1.908 -0.705
H 1.164 -1.131 -0.233
H 2.960 1.335 -0.581
H 4.532 -0.141 -0.384

16
C[S@@](=O)/C=C\C=C\O conformer 4, 13.6 kJ/mol
C -2.318 -1.501 -0.597
S -0.655 -1.041 -0.109
O 0.249 -1.634 -1.137
C -0.849 0.691 -0.423
C 0.002 1.605 0.075
C 1.214 1.378 0.841
C 2.035 0.336 0.643
O 3.149 0.186 1.401
H -3.034 -0.999 0.052
H -2.466 -1.225 -1.639
H -2.394 -2.578 -0.481
H -1.688 0.992 -1.039
H -0.245 2.645 -0.114
H 1.498 2.124 1.572
H 1.867 -0.402 -0.132
H 3.637 -0.576 1.088

FC(F)(F)CNCCc1ccccc1:

| conformer | shape | ΔE (kJ/mol) |
| --- | --- | --- |
| 1 | F1-C2-C5-N6 68°; C2-C5-N6-C7 -70°; C5-N6-C7-C8 -173°; N6-C7-C8-C9 -63°; C7-C8-C9-C10 103° | 0.0 |
| 2 | F1-C2-C5-N6 -57°; C2-C5-N6-C7 -175°; C5-N6-C7-C8 -178°; N6-C7-C8-C9 62°; C7-C8-C9-C10 77° | 0.9 |
| 3 | F1-C2-C5-N6 58°; C2-C5-N6-C7 171°; C5-N6-C7-C8 64°; N6-C7-C8-C9 59°; C7-C8-C9-C10 77° | 4.2 |
| 4 | F1-C2-C5-N6 171°; C2-C5-N6-C7 68°; C5-N6-C7-C8 171°; N6-C7-C8-C9 -178°; C7-C8-C9-C10 84° | 4.2 |
| 5 | F1-C2-C5-N6 -72°; C2-C5-N6-C7 60°; C5-N6-C7-C8 64°; N6-C7-C8-C9 177°; C7-C8-C9-C10 -96° | 6.1 |